## Tautomers (computed, isolated molecules, 298.15 K, from a machine-learned potential, ±1.7 kJ/mol)

tautomer A                tautomer B                ΔH (A to B) (kJ/mol)  ΔG (A to B) (kJ/mol)
OCCc1cc(O)oc1O            O=C1CC(CCO)C(=O)O1        -138                  -133
O=C1CC(CCO)=C(O)O1        O=C1CC(CCO)C(=O)O1        -75                   -75
O=C1OC(O)=CC1CCO          O=C1CC(CCO)C(=O)O1        -88                   -87
O=C1OC(O)=CC1CF           O=C1CC(CF)C(=O)O1         -90                   -88
Oc1cc(CF)c(O)o1           O=C1CC(CF)C(=O)O1         -148                  -143
O=C1CC(CF)=C(O)O1         O=C1CC(CF)C(=O)O1         -82                   -80
O=C1OC(O)=CC1CO           O=C1CC(CO)C(=O)O1         -93                   -90
O=C1CC(CO)=C(O)O1         O=C1CC(CO)C(=O)O1         -84                   -81
OCc1cc(O)oc1O             O=C1CC(CO)C(=O)O1         -148                  -141
O=C1CC(F)=C(O)O1          O=C1CC(F)C(=O)O1          -99                   -97
Oc1cc(F)c(O)o1            O=C1CC(F)C(=O)O1          -158                  -152
O=C1OC(O)=CC1F            O=C1CC(F)C(=O)O1          -81                   -81
O=C1C=C(O)OC1O            O=C1CC(O)C(=O)O1          -84                   -81
O=C1CC(=O)C(O)O1          O=C1CC(O)C(=O)O1          -47                   -45
O=C1C=C(O)C(O)O1          O=C1CC(O)C(=O)O1          -52                   -53
Oc1cc(O)c(O)o1            O=C1CC(O)C(=O)O1          -153                  -151
O=C1CC(OC(F)(F)F)=C(O)O1  O=C1CC(OC(F)(F)F)C(=O)O1  -86                   -86
O=C1OC(O)=CC1OC(F)(F)F    O=C1CC(OC(F)(F)F)C(=O)O1  -83                   -82
Oc1cc(OC(F)(F)F)c(O)o1    O=C1CC(OC(F)(F)F)C(=O)O1  -145                  -141
O=C1OC(O)=CC1Oc1ccccc1    O=C1CC(Oc2ccccc2)C(=O)O1  -87                   -86
Oc1cc(Oc2ccccc2)c(O)o1    O=C1CC(Oc2ccccc2)C(=O)O1  -150                  -146
O=C1CC(Oc2ccccc2)=C(O)O1  O=C1CC(Oc2ccccc2)C(=O)O1  -87                   -86
O=C1C=C(S)C(O)O1          O=C1CC(S)C(=O)O1          -59                   -59
O=C1CC(=S)C(O)O1          O=C1CC(S)C(=O)O1          -83                   -83
Oc1cc(S)c(O)o1            O=C1CC(S)C(=O)O1          -133                  -129
O=C1OC(O)=CC1S            O=C1CC(S)C(=O)O1          -84                   -83